# Tautomeric equilibria, computed (gas phase, 298.15 K, from a machine-learned potential, ±1.7 kJ/mol)

tautomer A: tautomer B; ΔH (A to B) (kJ/mol); ΔG (A to B) (kJ/mol)
- C=C(O)OC=CCCl: CC(=O)OC=CCCl; -107.8; -110.7
- N=C(O)C=CCO: NC(=O)C=CCO; -49.0; -48.0
- CC(O)=CC=CCOO: CC(=O)CC=CCOO; -32.1; -27.5
- C=C(O)C=CCCOO: CC(=O)CC=CCOO; -42.4; -40.5
- CC(=O)C=CCCOO: CC(=O)CC=CCOO; 1.5; 7.1
- C=C(O)CC=CCOO: CC(=O)CC=CCOO; -53.8; -54.6